Distorted molecules, calculated positions (bohr) and forces (hartree/bohr, ±0.00018). Atoms in the order of the SMILES, hydrogens last

**O=C(/C=C(\O)Cc1ccccc1)C[N+](=O)[O-]**

Energy above the relaxed shape: 0.0582 hartree

atom  x (bohr)  y (bohr)  z (bohr)  Fx (hartree/bohr)  Fy (hartree/bohr)  Fz (hartree/bohr)
O1    4.985     4.023     2.918     -0.0550            0.0178             -0.0340
C2    2.894     3.954     1.624     0.0696             -0.0756            0.0464
C3    1.903     1.368     1.116     -0.0919            0.1217             -0.0744
C4    2.944     -0.688    1.798     0.0387             -0.0874            0.0447
O5    4.939     -0.778    3.264     0.0427             0.0260             0.0117
C6    1.971     -3.345    1.379     -0.0258            0.0097             -0.0047
C7    -0.494    -3.431    -0.122    0.0155             0.0105             0.0624
C8    -0.533    -3.284    -2.639    0.0185             -0.0128            -0.0544
C9    -2.716    -3.304    -4.027    -0.0552            -0.0023            0.0549
C10   -5.136    -3.314    -2.682    0.0335             0.0159             -0.0618
C11   -5.021    -3.119    -0.121    -0.0745            -0.0176            0.0205
C12   -2.774    -3.283    1.120     -0.0002            0.0014             0.0657
C13   1.843     6.364     0.720     -0.0260            -0.0019            0.0041
N14   -0.401    5.908     -0.999    0.0269             -0.0004            0.0040
O15   0.060     5.626     -3.279    -0.0148            0.0037             0.0255
O16   -2.389    5.709     0.137     -0.0097            -0.0012            -0.0153
H17   0.139     1.174     -0.151    0.0307             0.0067             0.0242
H18   5.709     1.031     3.432     -0.0254            -0.0298            -0.0046
H19   1.697     -4.171    3.261     0.0017             0.0016             -0.0047
H20   3.431     -4.385    0.439     0.0094             -0.0072            -0.0053
H21   1.229     -3.427    -3.652    0.0049             0.0035             -0.0029
H22   -2.622    -3.479    -5.959    -0.0015            0.0007             -0.0415
H23   -6.904    -3.186    -3.809    0.0149             -0.0054            0.0140
H24   -6.959    -3.229    0.954     0.0441             0.0082             -0.0174
H25   -2.933    -3.257    3.272     0.0109             -0.0015            -0.0319
H26   3.285     7.186     -0.362    0.0171             0.0185             -0.0143
H27   1.250     7.508     2.352     0.0009             -0.0030            -0.0107

**NCC(=S)C[C@@H]1CO1**

Energy above the relaxed shape: 0.1817 hartree

atom  x (bohr)  y (bohr)  z (bohr)  Fx (hartree/bohr)  Fy (hartree/bohr)  Fz (hartree/bohr)
N1    -0.396    -3.020    -4.398    -0.1767            -0.2696            0.4124
C2    -1.427    -1.476    -2.276    -0.0091            0.0733             -0.1514
C3    0.099     0.837     -1.559    0.0468             -0.0053            -0.0202
S4    3.065     1.625     -2.769    -0.0610            -0.0183            0.0213
C5    -1.041    2.247     0.522     -0.0253            0.0509             0.0205
C6    -0.234    1.235     3.284     -0.0061            0.0303             -0.0699
C7    2.306     0.406     4.022     -0.0659            -0.0113            -0.1894
O8    -0.097    -1.259    3.597     0.0334             -0.0374            0.0010
H9    1.186     -3.756    -3.324    -0.0293            -0.0029            -0.0338
H10   0.321     -2.299    -5.437    0.2219             0.2571             -0.3447
H11   -3.294    -0.788    -3.306    0.0280             -0.0021            0.0361
H12   -1.842    -2.510    -0.784    -0.0202            -0.0503            0.0706
H13   -0.430    4.349     0.357     -0.0094            -0.0348            0.0075
H14   -3.338    2.301     0.352     0.0559             -0.0081            0.0075
H15   -1.468    2.106     4.473     -0.0257            0.0303             0.0437
H16   2.503     0.387     5.754     0.0436             0.0013             0.1665
H17   3.620     0.264     2.412     -0.0010            -0.0030            0.0223

**CC(C)(C)/C=C\C(=O)CCCl**

Energy above the relaxed shape: 0.3141 hartree

atom  x (bohr)  y (bohr)  z (bohr)  Fx (hartree/bohr)  Fy (hartree/bohr)  Fz (hartree/bohr)
C1    -1.471    -3.484    4.845     -0.0912            0.0574             -0.0120
C2    -0.752    -2.286    2.446     -0.1069            -0.0112            -0.0391
C3    -3.470    -2.834    0.610     0.1084             0.3220             -0.0512
C4    1.298     -3.850    1.266     -0.0798            0.0136             -0.1447
C5    -0.510    0.473     3.022     0.0981             0.0425             -0.1105
C6    0.833     2.138     1.226     -0.0619            -0.0979            -0.0282
C7    1.011     2.080     -1.620    -0.0814            -0.1483            -0.0845
O8    0.253     0.047     -3.324    0.0398             0.0804             0.1034
C9    1.501     4.178     -3.237    0.0470             0.0798             0.0840
C10   1.602     4.085     -5.966    0.2585             0.0493             0.0358
Cl11  2.426     7.198     -7.198    -0.0098            -0.0126            0.0048
H12   -1.952    -5.364    4.619     -0.0102            -0.0358            0.0078
H13   -2.999    -2.111    5.713     0.0132             -0.0408            -0.0157
H14   -0.088    -2.996    5.944     0.0880             0.0002             0.0792
H15   -3.848    -4.436    0.788     -0.0533            -0.2563            0.0181
H16   -2.654    -1.993    -1.379    -0.0297            -0.0354            0.0438
H17   -5.123    -1.592    1.126     0.0207             -0.0115            0.0013
H18   2.459     -3.817    2.584     0.1381             0.0089             0.1050
H19   0.913     -5.851    1.154     -0.0213            -0.0054            -0.0013
H20   1.881     -3.323    -0.804    -0.0041            -0.0006            0.0471
H21   -0.069    1.500     4.703     -0.0197            -0.0139            0.0296
H22   1.086     3.912     1.785     0.0167             0.0737             0.0311
H23   0.274     5.814     -2.758    0.0017             -0.0085            0.0049
H24   3.301     4.757     -2.202    -0.0052            0.0107             -0.0250
H25   0.071     3.591     -6.380    -0.2309            -0.0708            -0.0907
H26   3.171     2.837     -6.689    -0.0248            0.0104             0.0071